Distorted molecules: calculated positions (pm) and forces (nN, ±0.014); atoms in the order of the SMILES, hydrogens last

## C#C/N=C\C=C/P(C)C

Energy above the relaxed shape: 980 zJ

atom x y z Fx Fy Fz
C1 -231.6 47.1 432.6 -3.077 7.758 14.570
C2 -207.3 -0.1 334.9 2.683 -15.269 -21.336
N3 -222.8 -108.4 237.0 6.794 3.630 -3.792
C4 -134.1 -98.4 129.9 -2.695 10.131 10.071
C5 -42.7 35.6 96.7 -4.705 -9.708 4.294
C6 38.2 19.6 -6.3 1.204 14.073 3.345
P7 38.8 -67.8 -146.9 4.043 -4.385 -6.136
C8 234.6 -59.7 -161.9 -2.978 -5.371 9.801
C9 27.5 57.6 -283.1 -8.430 -7.510 -3.982
H10 -252.6 125.7 489.0 -1.047 3.781 4.330
H11 -135.5 -158.5 53.1 -0.836 -6.228 -5.562
H12 -47.6 90.4 189.0 0.936 2.103 -0.687
H13 81.8 140.6 -17.5 -0.123 -5.082 -0.058
H14 266.6 38.1 -142.9 1.134 2.185 -1.414
H15 257.5 -130.4 -234.9 1.915 -0.460 -2.496
H16 277.0 -116.7 -44.5 -1.946 2.243 -5.614
H17 -96.2 77.9 -293.0 5.706 -0.153 -0.251
H18 69.5 1.6 -381.9 -1.915 2.296 3.712
H19 82.9 135.9 -258.4 3.334 5.962 1.208

## CSC/N=C\c1ccc(Cl)cc1

Energy above the relaxed shape: 401 zJ

atom x y z Fx Fy Fz
C1 -302.3 264.9 88.3 0.024 -0.007 0.033
S2 -209.9 122.7 149.4 -0.003 0.003 0.116
C3 -45.8 167.0 88.6 -1.224 2.211 2.841
N4 -41.5 175.0 -56.0 -4.897 7.932 8.112
C5 9.3 75.6 -91.9 4.911 -3.662 -20.407
C6 69.5 -47.8 -79.5 0.934 -4.115 4.743
C7 188.6 -89.9 -139.2 0.160 0.619 -0.503
C8 248.6 -209.6 -102.8 -0.344 0.222 -0.077
C9 186.8 -289.2 -7.2 -0.058 -0.139 0.177
Cl10 260.3 -438.9 38.5 -0.008 0.043 -0.001
C11 66.7 -251.4 51.2 -0.246 -0.260 -0.136
C12 8.5 -130.6 15.0 0.473 -1.534 0.353
H13 -294.4 271.5 -19.8 -0.017 -0.004 -0.029
H14 -265.6 356.4 134.1 -0.002 -0.006 0.004
H15 -406.1 249.7 116.8 0.026 -0.001 -0.025
H16 22.8 93.9 131.8 -0.017 0.096 -0.015
H17 -21.1 265.7 127.4 0.051 0.002 0.307
H18 15.1 97.5 -231.7 0.231 -1.543 4.322
H19 235.1 -27.8 -214.7 -0.055 0.076 0.077
H20 341.3 -241.4 -148.0 -0.023 0.039 -0.034
H21 19.4 -316.1 123.5 0.010 -0.051 0.032
H22 -86.4 -102.2 58.2 0.071 0.083 0.115

## COCC(=O)c1ccc([N+](=O)[O-])cc1

Energy above the relaxed shape: 198 zJ

atom x y z Fx Fy Fz
C1 316.7 72.5 -33.6 -0.262 3.657 5.706
O2 236.8 48.4 -139.4 -2.419 -0.256 -3.573
C3 146.0 156.0 -169.3 -2.299 -4.415 -1.206
C4 38.6 170.3 -60.4 1.242 6.951 0.587
O5 19.6 285.4 -14.1 0.614 -2.923 -1.389
C6 -38.5 63.1 -9.5 -1.799 -6.845 0.046
C7 -35.9 -64.6 -69.5 1.998 -1.134 -1.819
C8 -106.1 -176.4 -24.8 -2.841 3.282 3.816
C9 -188.4 -153.0 86.7 -0.518 3.673 1.188
N10 -276.4 -259.2 134.8 2.198 0.721 0.696
O11 -348.4 -236.2 227.1 -2.686 2.055 2.694
O12 -262.7 -369.1 91.0 0.800 -3.562 -2.960
C13 -199.2 -21.7 159.2 1.752 -7.623 -5.441
C14 -120.0 72.3 103.8 0.034 4.769 1.211
H15 383.9 -7.9 -11.8 0.498 -0.806 -0.632
H16 372.2 168.8 -43.7 -0.082 -1.004 -0.095
H17 255.1 87.3 64.7 1.304 -0.421 -2.183
H18 195.6 249.0 -178.1 0.877 1.580 -0.186
H19 92.9 126.8 -268.8 1.676 0.904 2.640
H20 28.1 -92.3 -154.2 -0.140 1.472 0.329
H21 -112.4 -270.7 -71.4 0.542 -1.257 -0.898
H22 -265.2 -18.0 240.8 -0.803 0.756 1.370
H23 -125.4 170.2 149.0 0.320 0.428 0.099

## C[Si](C)(C)[C@H]1O[C@H]1[C@@H]1CO1

Energy above the relaxed shape: 43 zJ

atom x y z Fx Fy Fz
C1 -133.7 187.6 -47.5 -0.772 -0.916 -3.354
Si2 32.1 100.7 -66.2 -1.091 0.072 -0.715
C3 128.3 117.5 90.0 0.153 1.673 0.829
C4 128.8 169.3 -212.2 -1.699 0.762 -0.291
C5 -8.3 -79.8 -108.9 0.462 1.312 -1.293
O6 95.6 -183.4 -85.0 -0.989 0.409 -0.762
C7 -31.0 -190.1 -20.7 1.113 -0.555 4.475
C8 -21.8 -170.4 132.4 -1.183 -1.536 -2.892
C9 -101.3 -254.9 221.6 0.295 -0.351 0.605
O10 -141.4 -122.6 190.2 -0.450 1.217 0.575
H11 -196.2 173.6 -143.8 1.519 0.428 2.235
H12 -190.9 143.1 31.8 -0.394 -0.215 0.781
H13 -123.2 294.0 -31.2 0.021 0.442 0.157
H14 164.2 224.4 97.9 -0.373 -1.804 -0.024
H15 212.7 50.1 89.4 0.681 -0.069 0.080
H16 68.1 95.3 179.2 0.169 0.234 -0.452
H17 221.9 116.4 -221.3 0.797 -0.194 -0.289
H18 147.0 277.4 -199.8 0.139 -0.718 0.039
H19 70.7 158.5 -306.7 0.668 -0.100 0.954
H20 -59.9 -92.2 -205.0 0.575 -0.002 0.074
H21 -95.2 -271.7 -48.9 -0.314 -0.342 -0.461
H22 69.7 -128.6 167.9 0.713 0.486 0.274
H23 -168.0 -329.8 181.4 0.228 -0.304 -0.108
H24 -66.5 -270.4 323.9 -0.266 0.071 -0.434

## CC(C)CC(=O)[C@H](O)OC(F)(F)F

Energy above the relaxed shape: 232 zJ

atom x y z Fx Fy Fz
C1 24.4 -146.8 194.0 0.017 -0.015 0.020
C2 135.2 -93.4 104.1 -0.015 0.022 -0.043
C3 221.9 -207.2 51.6 -0.011 0.016 -0.009
C4 76.9 -14.7 -12.7 0.017 0.035 0.041
C5 12.3 115.0 26.0 0.083 -0.214 -0.036
O6 24.9 169.3 133.2 -0.043 0.128 0.055
C7 -75.4 184.6 -79.4 0.780 0.464 -0.025
O8 -104.2 312.5 -42.8 -0.171 -0.147 -0.057
O9 -193.4 101.2 -83.6 -0.261 -1.017 -2.648
C10 -254.1 93.2 -203.3 0.857 -0.834 -0.772
F11 -154.1 12.5 -321.1 -4.394 3.702 5.312
F12 -365.0 23.4 -188.7 2.026 0.036 -1.264
F13 -284.4 212.2 -254.1 1.276 -2.053 -0.592
H14 66.6 -201.3 278.4 -0.013 0.006 -0.009
H15 -37.3 -66.3 233.5 -0.006 -0.006 0.011
H16 -39.7 -215.6 138.5 0.003 0.005 -0.003
H17 197.5 -25.2 162.3 0.008 -0.010 0.017
H18 303.2 -170.0 -10.8 -0.003 0.000 0.001
H19 162.4 -276.4 -8.3 0.004 0.011 0.000
H20 265.5 -263.5 133.9 0.002 -0.012 0.013
H21 155.3 11.6 -84.7 -0.038 -0.015 -0.010
H22 4.3 -74.5 -68.3 -0.008 0.012 -0.068
H23 -28.9 183.9 -178.0 -0.141 -0.114 -0.006
H24 -91.2 317.0 53.1 0.036 0.001 0.073

## NC(=O)[C@H]1C=CC=CC1=O

Energy above the relaxed shape: 49 zJ

atom x y z Fx Fy Fz
N1 -14.4 -202.3 -182.0 -0.122 1.338 -3.681
C2 -19.1 -185.9 -50.5 1.083 1.758 0.736
O3 8.1 -270.1 31.7 -0.287 -1.040 0.570
C4 -56.3 -42.9 -7.5 0.404 1.189 1.016
C5 -34.9 -25.3 141.0 0.171 0.900 0.584
C6 18.1 87.1 197.1 -1.611 -2.361 -1.720
C7 59.1 195.2 113.9 1.795 2.668 -1.082
C8 56.3 191.9 -22.3 -1.674 -3.228 1.778
C9 0.7 72.6 -94.8 0.467 0.439 6.245
O10 -5.8 66.9 -212.5 -0.008 0.207 -5.431
H11 19.7 -289.6 -217.4 0.061 -0.267 0.083
H12 -14.7 -118.9 -246.3 -0.216 -2.011 1.965
H13 -163.5 -35.5 -28.7 -0.286 0.065 0.242
H14 -65.7 -106.9 205.0 0.063 -0.037 -0.240
H15 25.0 95.3 302.8 0.227 0.056 1.001
H16 103.9 286.0 161.9 -0.877 -1.486 -0.709
H17 91.1 270.3 -81.4 0.804 1.812 -1.357